## Calculated geometry (isolated molecules, Å, at the energy minimum)

27
C7H16NOPS
C -0.54 0.33 0.68
C -0.17 -1.43 -0.94
O 0.72 1.13 3.08
H -2.39 2.83 3.14
H -1.99 1.16 3.64
H 1.92 0.82 -0.62
H -1.54 2.24 0.52
C -0.91 1.57 1.07
H -1.35 1.18 -1.84
H 2.85 -2.42 -2.94
P 1.13 -0.89 -2.16
C -1.85 0.34 -1.35
H 1.27 -3.19 -2.94
H 3.25 0.09 -1.52
C -1.63 2.19 3.58
H 2.17 -3.00 -1.41
H 0.17 -0.20 1.30
H -2.72 0.72 -0.81
H -0.82 -2.15 -1.44
H 2.55 -0.77 -0.14
C 2.32 -0.12 -0.99
C 1.93 -2.53 -2.37
H -1.34 2.56 4.56
H -2.19 -0.36 -2.11
H 0.31 -1.93 -0.09
S -0.17 2.20 2.54
N -0.98 -0.34 -0.42

Structure: CN(/C=C/[S@@](C)=O)CP(C)C

32
C12H14F3NOS
H 1.79 -1.36 0.96
C 1.41 -0.86 -2.24
C 1.08 0.86 -0.60
H -1.71 -1.00 -0.65
C 1.06 -1.54 0.17
H 1.27 -2.53 -0.26
H 0.91 1.17 0.43
C -1.67 -0.20 2.21
H -2.62 -0.34 1.71
H -2.19 -2.27 0.49
H 1.66 -0.20 -4.27
C -0.49 -0.71 1.82
C 1.50 0.10 -3.24
F 0.75 3.56 -3.73
H 0.39 -0.43 2.39
C -1.36 -1.88 -0.10
H -2.55 0.39 5.71
F 1.18 2.03 -5.18
F 2.78 2.93 -4.07
H 1.50 -1.91 -2.49
S -1.65 0.90 3.59
H -1.87 -1.06 4.90
H -1.05 -2.64 -0.81
N -0.26 -1.57 0.78
C -2.48 -0.16 4.78
C 1.20 -0.49 -0.91
C 1.38 1.44 -2.91
H 1.07 2.87 -1.34
C 1.17 1.83 -1.59
H -3.47 -0.42 4.41
C 1.52 2.49 -3.98
O -0.24 1.01 4.04

Structure: CN(/C=C/[S@@](C)=O)Cc1ccc(C(F)(F)F)cc1

32
C12H14F3NOS
C 0.82 -0.26 0.47
C 4.26 -0.46 2.03
C -2.33 -0.54 -0.62
H -4.91 2.62 0.18
H -0.06 0.37 0.57
N -1.27 -0.55 -1.47
C 3.06 -0.77 1.18
H -1.75 1.09 -2.66
H 2.10 -2.84 -1.31
H -3.82 3.88 0.81
F 3.91 0.02 3.23
C -3.97 2.81 0.70
F 5.05 0.46 1.46
H -2.59 -1.53 -0.25
S -2.61 2.19 -0.29
H -0.36 1.37 -1.60
H 1.87 0.80 2.02
H 4.03 -2.40 0.16
H 0.07 -1.87 -2.35
H -0.82 -2.50 -0.96
H -0.20 0.31 -3.01
H -3.90 0.26 0.49
C -0.30 -1.62 -1.35
H -3.95 2.33 1.67
C -0.87 0.63 -2.22
C 3.13 -1.80 0.25
C -3.08 0.50 -0.16
C 1.92 -0.00 1.29
C 0.88 -1.29 -0.46
C 2.04 -2.05 -0.57
F 5.02 -1.54 2.24
O -1.38 2.38 0.53

Structure: CN(/C=C\[S@@](C)=O)Cc1ccc(C(F)(F)F)cc1

22
C7H13NS
S -2.78 -2.94 1.39
H -1.10 1.66 0.44
C -1.76 -2.16 0.18
H 0.47 -0.05 -2.26
H 0.75 0.33 1.62
N -0.84 -0.07 -0.66
C -0.30 1.17 -0.12
H -2.13 -0.25 0.95
H -1.23 -2.79 -0.52
C 2.29 0.98 0.17
H -3.83 -3.24 0.62
C 0.91 0.99 0.77
H -0.63 -1.43 -2.22
H 3.03 0.32 0.60
H 2.36 1.12 -0.90
H -0.03 1.82 -0.95
C 1.82 2.16 0.99
H 0.76 -1.38 -1.12
C -1.60 -0.82 0.20
H 1.59 3.07 0.46
C -0.01 -0.78 -1.61
H 2.25 2.29 1.97

Structure: CN(/C=C/S)CC1CC1

22
C7H13NS
H 0.57 1.86 2.22
H 1.13 -3.62 0.11
H 1.31 -0.20 1.55
H -0.46 -2.61 -1.57
H -0.50 -1.85 0.79
H -2.31 1.73 -1.93
H -0.05 0.92 -1.60
H 1.16 2.51 0.68
H -2.39 1.14 1.28
S -3.13 1.75 0.34
C 0.88 -0.18 0.55
C -1.95 1.51 -0.93
C 0.34 -1.54 0.19
C 0.36 -2.01 -1.23
H 1.69 0.08 -0.15
H 2.35 -2.33 -0.30
H 0.78 -1.35 -1.97
C -0.70 1.08 -0.74
N -0.16 0.84 0.55
C 1.31 -2.61 -0.23
H -0.51 2.80 1.18
C 0.29 2.07 1.19

Structure: CN(/C=C\S)CC1CC1

17
C4H10N2S
N 1.52 -0.25 -1.85
C 0.19 -0.75 -1.57
H 0.24 -1.66 0.82
C -0.14 0.06 1.96
H -0.45 1.09 2.01
H -1.23 1.40 -1.56
H -1.71 1.42 0.14
C -0.11 -0.63 0.81
C -0.89 1.20 -0.54
H -0.07 1.88 -0.30
S 0.45 -0.69 3.45
H 1.50 0.73 -2.09
H 2.12 -0.36 -1.05
N -0.52 -0.19 -0.43
H -0.72 -0.86 4.07
H 0.25 -1.82 -1.41
H -0.43 -0.58 -2.46

Structure: CN(/C=C/S)CN